# Geometry and vibrations, computed (gas phase, Å, at the energy minimum)

## NC(=O)[C@@]1(OC(F)(F)F)CCCS1, C6H8F3NO2S

21
C6H8F3NO2S
H 0.877 -1.626 1.457
C 0.129 -0.948 1.870
C 0.173 0.384 1.140
H 0.327 -0.831 2.934
C -1.268 -1.506 1.633
H -1.996 -1.051 2.301
H -1.317 -2.587 1.731
S -1.702 -1.055 -0.082
O 0.643 -0.552 -1.127
N -1.001 1.233 -2.316
H -0.615 0.442 -2.797
C -0.879 1.365 -0.977
F 2.416 -0.470 -2.358
C 1.885 -0.046 -1.221
C -0.333 0.116 -0.267
F 2.680 -0.458 -0.228
H -0.521 1.097 1.582
O -1.223 2.345 -0.353
H -1.350 2.015 -2.838
F 1.916 1.289 -1.215
H 1.158 0.844 1.133

Frequencies (harmonic, cm-1): 59, 67, 83, 104, 152, 164, 221, 240, 269, 286, 344, 367, 405, 459, 510, 521, 561, 580, 628, 636, 655, 699, 705, 762, 820, 872, 892, 936, 990, 1005, 1035, 1067, 1095, 1144, 1169, 1204, 1206, 1252, 1258, 1295, 1303, 1351, 1366, 1390, 1492, 1498, 1511, 1622, 1781, 3066, 3074, 3087, 3116, 3137, 3145, 3607, 3745
Zero-point energy: 394.8 kJ/mol
Entropy at 298.15 K (vibrations below 60 cm^-1 counted as 60): 463.9 J/(mol K)
Rotational constants (GHz): 0.962, 0.654, 0.514

## NC(=O)[C@@]1(OC(F)(F)F)COC(Cl)(Cl)C[C@@H]2[C@H](C(F)F)[C@@H]21, C10H10Cl2F5NO3

31
C10H10Cl2F5NO3
C 1.869 0.821 1.740
C -0.850 0.367 0.251
H 1.254 -0.837 -1.903
C 0.709 -1.754 -1.718
H -1.063 2.210 1.379
H 1.138 -2.071 1.728
C -2.373 0.336 0.048
C 0.306 -2.013 -0.304
F -0.536 1.829 -2.807
H 3.045 -0.795 0.997
C 0.999 -1.399 0.893
H -1.163 -1.513 1.236
F -1.339 2.649 -0.984
F 0.777 2.694 -1.356
O -3.117 0.640 0.958
N -2.769 -0.105 -1.161
Cl 3.342 1.811 1.728
C -0.497 1.287 1.425
H -0.737 0.778 2.357
H -2.108 -0.429 -1.845
H -3.753 -0.213 -1.327
C -0.322 1.969 -1.504
O 0.865 1.698 1.400
H 0.008 -3.047 -0.186
H 2.129 0.098 -0.211
F 1.474 -2.794 -2.141
C 2.076 -0.350 0.779
Cl 1.636 0.193 3.418
O -0.171 0.737 -0.962
F -0.403 -1.744 -2.519
C -0.427 -1.051 0.590

Frequencies (harmonic, cm-1): 23, 45, 62, 74, 84, 86, 104, 120, 142, 157, 171, 188, 222, 240, 259, 298, 312, 331, 352, 362, 372, 386, 426, 437, 450, 468, 481, 512, 547, 583, 588, 599, 624, 637, 646, 656, 721, 740, 795, 825, 853, 872, 911, 932, 966, 982, 1035, 1042, 1079, 1084, 1100, 1103, 1115, 1124, 1156, 1168, 1178, 1188, 1205, 1241, 1252, 1266, 1279, 1285, 1326, 1344, 1354, 1386, 1396, 1406, 1421, 1445, 1474, 1502, 1514, 1637, 1776, 3085, 3094, 3138, 3160, 3168, 3174, 3180, 3189, 3586, 3725
Zero-point energy: 556.4 kJ/mol
Entropy at 298.15 K (vibrations below 60 cm^-1 counted as 60): 602.5 J/(mol K)
Rotational constants (GHz): 0.332, 0.230, 0.202

## NC(=O)[C@@]1(OC(F)(F)F)COC(Cl)(Cl)C[C@H]2[C@@H](C(F)F)[C@@H]21, C10H10Cl2F5NO3

31
C10H10Cl2F5NO3
F 2.393 2.937 1.316
C 1.233 -0.105 -1.369
F -2.061 -1.037 3.063
C -2.040 -0.439 -1.511
H -2.312 -1.451 -1.218
C -2.532 -0.703 1.831
C -0.899 -0.545 -2.542
F 1.777 2.931 -0.738
C 0.997 0.001 0.167
F -2.726 -1.864 1.152
Cl -0.731 1.047 -3.382
H -1.353 1.093 1.677
H 2.734 -1.113 2.816
H 2.205 -0.542 -1.563
C -1.452 0.326 -0.364
H 1.778 0.321 2.609
O 0.315 -0.982 -2.035
H -3.504 -0.230 1.963
H -1.142 1.329 -0.628
H 1.170 0.886 -1.810
C 1.955 -0.897 0.958
O 1.055 1.363 0.653
Cl -1.350 -1.748 -3.767
C -0.416 -0.452 0.382
F 3.174 1.454 -0.044
C 2.089 2.149 0.295
H -0.510 -1.521 0.255
H -2.895 0.035 -1.989
O 2.385 -1.916 0.460
N 2.202 -0.502 2.225
C -1.541 0.174 1.139

Frequencies (harmonic, cm-1): 29, 44, 53, 55, 70, 74, 89, 93, 137, 158, 171, 195, 230, 231, 263, 271, 301, 319, 322, 353, 370, 383, 418, 447, 448, 468, 494, 510, 531, 570, 578, 603, 632, 642, 658, 683, 705, 758, 781, 813, 851, 889, 901, 934, 977, 990, 1005, 1044, 1054, 1087, 1095, 1107, 1120, 1127, 1139, 1158, 1175, 1186, 1205, 1222, 1245, 1258, 1269, 1290, 1317, 1342, 1358, 1386, 1406, 1413, 1422, 1436, 1480, 1491, 1534, 1623, 1781, 3085, 3100, 3106, 3141, 3156, 3178, 3180, 3188, 3609, 3748
Zero-point energy: 554.8 kJ/mol
Entropy at 298.15 K (vibrations below 60 cm^-1 counted as 60): 613.6 J/(mol K)
Rotational constants (GHz): 0.293, 0.231, 0.168

## NC(=O)[C@@]1(S(=O)(=O)CC(=O)O)CCC[C@@H]1OC[C@H]1CCCCO1, C14H23NO7S

46
C14H23NO7S
H -2.409 1.491 1.098
C -2.164 0.678 0.421
O -2.390 2.244 -1.641
C -3.415 -0.047 -0.012
H 1.847 -4.986 0.290
C 1.943 -2.854 0.651
C -0.565 3.484 0.572
C 1.491 2.247 -2.368
N -0.549 3.028 1.852
H -0.354 3.473 -2.393
O -0.821 0.334 -1.799
C 1.896 1.227 -1.282
H 0.771 -1.467 -0.509
O -0.184 -1.867 1.260
O -0.938 4.595 0.265
C -0.914 -2.968 0.722
O -4.509 0.708 0.172
O -3.442 -1.165 -0.450
O 0.796 0.721 0.942
C -0.119 -4.254 0.840
H 1.053 1.723 -3.213
H 2.856 -2.670 0.079
H 2.348 2.808 -2.735
C 1.189 1.698 -0.006
C -0.050 2.484 -0.470
C 1.228 -4.101 0.140
C 1.023 -1.648 0.544
H -1.453 -0.023 0.851
H 1.064 -4.001 -0.936
H 0.924 4.126 -1.399
S -1.408 1.397 -1.035
H 1.552 0.235 -1.555
H -0.795 3.676 2.578
H 0.035 -4.479 1.897
H 2.975 1.192 -1.135
H -0.691 -5.075 0.406
H -1.163 -2.755 -0.323
C 1.648 -0.403 1.129
H 2.226 -2.987 1.699
H -5.258 0.195 -0.158
H 2.629 -0.230 0.685
C 0.462 3.197 -1.730
H -1.844 -3.014 1.284
H 1.771 -0.542 2.204
H 1.835 2.433 0.495
H -0.125 2.142 2.075

Frequencies (harmonic, cm-1): 22, 32, 40, 47, 60, 73, 77, 91, 110, 114, 133, 148, 166, 197, 209, 222, 248, 253, 272, 277, 297, 338, 340, 364, 391, 417, 436, 456, 462, 475, 477, 494, 522, 559, 578, 583, 588, 630, 641, 647, 658, 731, 758, 797, 817, 821, 834, 844, 877, 884, 910, 935, 940, 943, 964, 970, 984, 1003, 1038, 1045, 1061, 1071, 1106, 1106, 1125, 1131, 1132, 1152, 1158, 1170, 1178, 1182, 1206, 1229, 1235, 1242, 1246, 1273, 1283, 1290, 1304, 1307, 1320, 1332, 1335, 1348, 1359, 1368, 1373, 1381, 1385, 1388, 1390, 1395, 1397, 1424, 1440, 1470, 1478, 1486, 1488, 1495, 1498, 1500, 1509, 1519, 1629, 1769, 1816, 2968, 2995, 3018, 3024, 3028, 3038, 3049, 3074, 3075, 3080, 3085, 3085, 3090, 3092, 3106, 3118, 3124, 3142, 3154, 3178, 3546, 3705, 3768
Zero-point energy: 1006.4 kJ/mol
Entropy at 298.15 K (vibrations below 60 cm^-1 counted as 60): 665.3 J/(mol K)
Rotational constants (GHz): 0.346, 0.208, 0.162

## NC(=O)[C@@]1(S(N)(=O)=O)CCCCC[C@@H](NO)S1, C8H17N3O4S2

34
C8H17N3O4S2
O -2.668 0.815 0.052
H 0.724 -0.612 -2.767
C 0.388 1.318 -0.641
C -0.895 -1.519 -0.631
O 1.371 0.663 2.615
N -2.045 -2.372 -0.431
O -1.744 2.961 0.877
H 0.303 2.405 -0.676
C 2.164 -0.546 -1.144
C -0.126 0.860 0.731
H -2.749 -1.824 0.054
H 0.682 -2.957 -0.806
H 2.078 1.458 -1.891
S -1.813 1.530 0.943
H -2.202 0.157 2.639
H 2.203 -1.046 -0.178
H 1.426 3.133 2.671
H 2.492 1.358 -0.197
C 1.227 -1.312 -2.093
N 0.894 2.756 1.906
H -1.289 -0.658 -1.164
H 1.832 -1.952 -2.736
H 3.177 -0.584 -1.549
H -0.282 0.947 -1.415
O -1.691 -3.393 0.517
C 1.834 0.939 -0.961
H -0.335 -2.773 -2.229
N -2.264 1.152 2.460
S -0.218 -0.934 0.990
C 0.779 1.407 1.862
H -1.850 -4.201 0.026
H -1.792 1.710 3.158
C 0.183 -2.223 -1.441
H 0.209 3.337 1.452

Frequencies (harmonic, cm-1): 45, 67, 72, 77, 113, 131, 151, 185, 195, 214, 222, 239, 268, 282, 291, 316, 321, 323, 354, 365, 398, 421, 439, 455, 464, 472, 512, 528, 580, 583, 600, 634, 673, 729, 741, 748, 783, 849, 856, 872, 896, 910, 925, 959, 1006, 1031, 1049, 1077, 1094, 1100, 1107, 1134, 1140, 1162, 1190, 1206, 1232, 1241, 1279, 1299, 1328, 1340, 1351, 1358, 1369, 1387, 1393, 1398, 1404, 1409, 1489, 1491, 1496, 1498, 1506, 1512, 1594, 1633, 1763, 3018, 3026, 3034, 3046, 3061, 3070, 3075, 3086, 3106, 3109, 3135, 3485, 3509, 3558, 3626, 3699, 3837
Zero-point energy: 728.5 kJ/mol
Entropy at 298.15 K (vibrations below 60 cm^-1 counted as 60): 560.3 J/(mol K)
Rotational constants (GHz): 0.534, 0.375, 0.293

## NC(=O)[C@@]1(S(N)(=O)=O)S[C@H](F)[C@@]1(F)CCO, C6H10F2N2O4S2

26
C6H10F2N2O4S2
F 1.039 -0.614 -2.488
N 2.457 1.569 -1.274
H -2.610 -2.875 -0.823
H -2.598 -0.206 -1.670
S 1.726 -1.440 -0.036
C -1.503 -0.558 0.157
H 0.201 2.050 2.090
C 0.505 -1.153 -1.337
H 3.026 0.779 -1.545
H -0.087 -2.013 -1.622
H -0.139 1.168 3.549
H 1.670 1.718 -1.892
N 0.045 1.172 2.560
C -2.580 -0.927 -0.856
O 1.240 2.697 0.524
F -0.474 1.054 -1.206
C 0.953 0.098 0.553
O 0.619 -1.018 2.648
C -0.209 -0.087 -0.477
H -1.295 -1.407 0.810
H -3.554 -0.895 -0.366
O -2.365 -2.198 -1.456
O 3.209 1.264 1.042
H -1.862 0.257 0.788
S 2.038 1.534 0.282
C 0.549 0.030 2.044

Frequencies (harmonic, cm-1): 45, 70, 78, 90, 120, 138, 155, 158, 208, 218, 234, 255, 268, 289, 290, 311, 334, 353, 399, 403, 446, 473, 479, 503, 511, 567, 585, 607, 622, 671, 713, 739, 778, 855, 889, 894, 928, 950, 998, 1009, 1069, 1094, 1102, 1116, 1143, 1146, 1170, 1201, 1231, 1258, 1328, 1362, 1384, 1398, 1402, 1412, 1422, 1472, 1519, 1597, 1636, 1771, 3047, 3055, 3105, 3121, 3174, 3529, 3538, 3640, 3689, 3846
Zero-point energy: 488.1 kJ/mol
Entropy at 298.15 K (vibrations below 60 cm^-1 counted as 60): 537.8 J/(mol K)
Rotational constants (GHz): 0.644, 0.403, 0.351